Enthalpies of homolysis, calculated (gas phase, 298.15 K, machine-learned potential, ±2 kJ/mol)

O=[N+]([O-])c1nc(C2CC2)co1:

{"bond": "C-C", "radicals_formed": "O=[N+]([O-])c1n[c]co1 + [CH]1CC1", "enthalpy_of_homolysis_kj_per_mol": 515.3}
{"bond": "C-H", "radicals_formed": "O=[N+]([O-])c1nc(C2CC2)[c]o1 + [H] (hydrogen atom)", "enthalpy_of_homolysis_kj_per_mol": 511.6}
{"bond": "C-H", "radicals_formed": "O=[N+]([O-])c1nc(C2[CH]C2)co1 + [H] (hydrogen atom)", "enthalpy_of_homolysis_kj_per_mol": 457.1}
{"bond": "C-H", "radicals_formed": "O=[N+]([O-])c1nc([C]2CC2)co1 + [H] (hydrogen atom)", "enthalpy_of_homolysis_kj_per_mol": 426.7}
{"bond": "C-N", "radicals_formed": "O=[N+][O-] + [c]1nc(C2CC2)co1", "enthalpy_of_homolysis_kj_per_mol": 288.3}

O=CC(C=CCF)CC(=O)O:

{"bond": "C-H", "radicals_formed": "O=CC(C=[C]CF)CC(=O)O + [H] (hydrogen atom)", "enthalpy_of_homolysis_kj_per_mol": 462.0}
{"bond": "O-H", "radicals_formed": "[O]C(=O)CC(C=O)C=CCF + [H] (hydrogen atom)", "enthalpy_of_homolysis_kj_per_mol": 460.7}
{"bond": "C-O", "radicals_formed": "O=[C]CC(C=O)C=CCF + [OH] (hydroxyl radical)", "enthalpy_of_homolysis_kj_per_mol": 460.3}
{"bond": "C-H", "radicals_formed": "O=CC([C]=CCF)CC(=O)O + [H] (hydrogen atom)", "enthalpy_of_homolysis_kj_per_mol": 458.7}
{"bond": "C-C", "radicals_formed": "[CH]=CC(C=O)CC(=O)O + [CH2]F", "enthalpy_of_homolysis_kj_per_mol": 428.3}
{"bond": "C-F", "radicals_formed": "[CH2]C=CC(C=O)CC(=O)O + [F] (fluorine atom)", "enthalpy_of_homolysis_kj_per_mol": 405.2}
{"bond": "C-H", "radicals_formed": "O=CC([CH]C(=O)O)C=CCF + [H] (hydrogen atom)", "enthalpy_of_homolysis_kj_per_mol": 400.3}
{"bond": "C-C", "radicals_formed": "[CH2]C(C=O)C=CCF + O=[C]O", "enthalpy_of_homolysis_kj_per_mol": 393.3}
{"bond": "C-C", "radicals_formed": "O=C[CH]CC(=O)O + [CH]=CCF", "enthalpy_of_homolysis_kj_per_mol": 385.5}
{"bond": "C-H", "radicals_formed": "O=[C]C(C=CCF)CC(=O)O + [H] (hydrogen atom)", "enthalpy_of_homolysis_kj_per_mol": 379.7}
{"bond": "C-H", "radicals_formed": "O=CC(C=C[CH]F)CC(=O)O + [H] (hydrogen atom)", "enthalpy_of_homolysis_kj_per_mol": 352.8}
{"bond": "C-H", "radicals_formed": "O=C[C](C=CCF)CC(=O)O + [H] (hydrogen atom)", "enthalpy_of_homolysis_kj_per_mol": 324.7}
{"bond": "C-C", "radicals_formed": "[CH]=O (formyl radical) + O=C(O)C[CH]C=CCF", "enthalpy_of_homolysis_kj_per_mol": 288.6}
{"bond": "C-C", "radicals_formed": "O=C[CH]C=CCF + [CH2]C(=O)O", "enthalpy_of_homolysis_kj_per_mol": 277.4}

C=CC#CC:

{"bond": "C-C", "radicals_formed": "[CH]=C (vinyl radical) + [C]#CC", "enthalpy_of_homolysis_kj_per_mol": 573.4}
{"bond": "C-C", "radicals_formed": "[C]#CC=C + [CH3] (methyl radical)", "enthalpy_of_homolysis_kj_per_mol": 518.2}
{"bond": "C-H", "radicals_formed": "[CH]=CC#CC + [H] (hydrogen atom)", "enthalpy_of_homolysis_kj_per_mol": 472.3}
{"bond": "C-H", "radicals_formed": "C=[C]C#CC + [H] (hydrogen atom)", "enthalpy_of_homolysis_kj_per_mol": 420.3}
{"bond": "C-H", "radicals_formed": "[CH2]C#CC=C + [H] (hydrogen atom)", "enthalpy_of_homolysis_kj_per_mol": 366.7}

CCc1ccncc1S:

{"bond": "C-H", "radicals_formed": "CCc1[c]cncc1S + [H] (hydrogen atom)", "enthalpy_of_homolysis_kj_per_mol": 471.7}
{"bond": "C-H", "radicals_formed": "CCc1c[c]ncc1S + [H] (hydrogen atom)", "enthalpy_of_homolysis_kj_per_mol": 452.2}
{"bond": "C-H", "radicals_formed": "CCc1ccn[c]c1S + [H] (hydrogen atom)", "enthalpy_of_homolysis_kj_per_mol": 447.2}
{"bond": "C-C", "radicals_formed": "[CH2]C (ethyl radical) + Sc1[c]ccnc1", "enthalpy_of_homolysis_kj_per_mol": 433.2}
{"bond": "C-H", "radicals_formed": "[CH2]Cc1ccncc1S + [H] (hydrogen atom)", "enthalpy_of_homolysis_kj_per_mol": 425.7}
{"bond": "C-S", "radicals_formed": "CCc1[c]cncc1 + [SH] (sulfanyl radical)", "enthalpy_of_homolysis_kj_per_mol": 370.1}
{"bond": "C-H", "radicals_formed": "C[CH]c1ccncc1S + [H] (hydrogen atom)", "enthalpy_of_homolysis_kj_per_mol": 368.0}
{"bond": "S-H", "radicals_formed": "CCc1ccncc1[S] + [H] (hydrogen atom)", "enthalpy_of_homolysis_kj_per_mol": 336.8}
{"bond": "C-C", "radicals_formed": "[CH3] (methyl radical) + [CH2]c1ccncc1S", "enthalpy_of_homolysis_kj_per_mol": 328.3}

C=CCNC(=O)CCN:

{"bond": "C-H", "radicals_formed": "[CH]=CCNC(=O)CCN + [H] (hydrogen atom)", "enthalpy_of_homolysis_kj_per_mol": 464.0}
{"bond": "C-H", "radicals_formed": "C=[C]CNC(=O)CCN + [H] (hydrogen atom)", "enthalpy_of_homolysis_kj_per_mol": 457.1}
{"bond": "N-H", "radicals_formed": "C=CC[N]C(=O)CCN + [H] (hydrogen atom)", "enthalpy_of_homolysis_kj_per_mol": 453.8}
{"bond": "N-H", "radicals_formed": "C=CCNC(=O)CC[NH] + [H] (hydrogen atom)", "enthalpy_of_homolysis_kj_per_mol": 419.8}
{"bond": "C-N", "radicals_formed": "C=CC[NH] + NCC[C]=O", "enthalpy_of_homolysis_kj_per_mol": 410.7}
{"bond": "C-H", "radicals_formed": "C=CCNC(=O)[CH]CN + [H] (hydrogen atom)", "enthalpy_of_homolysis_kj_per_mol": 403.1}
{"bond": "C-C", "radicals_formed": "[CH]=C (vinyl radical) + [CH2]NC(=O)CCN", "enthalpy_of_homolysis_kj_per_mol": 388.5}
{"bond": "C-H", "radicals_formed": "C=CCNC(=O)C[CH]N + [H] (hydrogen atom)", "enthalpy_of_homolysis_kj_per_mol": 386.3}
{"bond": "C-C", "radicals_formed": "C=CCN[C]=O + [CH2]CN", "enthalpy_of_homolysis_kj_per_mol": 377.6}
{"bond": "C-N", "radicals_formed": "[CH2]CC(=O)NCC=C + [NH2] (amino radical)", "enthalpy_of_homolysis_kj_per_mol": 367.4}
{"bond": "C-N", "radicals_formed": "[CH2]C=C (allyl radical) + [NH]C(=O)CCN", "enthalpy_of_homolysis_kj_per_mol": 342.6}
{"bond": "C-C", "radicals_formed": "[CH2]C(=O)NCC=C + [CH2]N", "enthalpy_of_homolysis_kj_per_mol": 340.5}
{"bond": "C-H", "radicals_formed": "C=C[CH]NC(=O)CCN + [H] (hydrogen atom)", "enthalpy_of_homolysis_kj_per_mol": 330.1}

C=CC1CCC(Cl)C1:

{"bond": "C-H", "radicals_formed": "[CH]=CC1CCC(Cl)C1 + [H] (hydrogen atom)", "enthalpy_of_homolysis_kj_per_mol": 466.0}
{"bond": "C-H", "radicals_formed": "C=[C]C1CCC(Cl)C1 + [H] (hydrogen atom)", "enthalpy_of_homolysis_kj_per_mol": 451.4}
{"bond": "C-H", "radicals_formed": "C=CC1[CH]CC(Cl)C1 + [H] (hydrogen atom)", "enthalpy_of_homolysis_kj_per_mol": 407.8}
{"bond": "C-C", "radicals_formed": "[CH]=C (vinyl radical) + ClC1C[CH]CC1", "enthalpy_of_homolysis_kj_per_mol": 407.6}
{"bond": "C-H", "radicals_formed": "C=CC1C[CH]C(Cl)C1 + [H] (hydrogen atom)", "enthalpy_of_homolysis_kj_per_mol": 402.7}
{"bond": "C-H", "radicals_formed": "C=CC1[CH]C(Cl)CC1 + [H] (hydrogen atom)", "enthalpy_of_homolysis_kj_per_mol": 400.8}
{"bond": "C-H", "radicals_formed": "C=CC1CC[C](Cl)C1 + [H] (hydrogen atom)", "enthalpy_of_homolysis_kj_per_mol": 396.9}
{"bond": "C-Cl", "radicals_formed": "C=CC1C[CH]CC1 + [Cl] (chlorine atom)", "enthalpy_of_homolysis_kj_per_mol": 346.8}
{"bond": "C-H", "radicals_formed": "C=C[C]1CCC(Cl)C1 + [H] (hydrogen atom)", "enthalpy_of_homolysis_kj_per_mol": 341.2}

Nc1ccncc1C(F)(F)F:

{"bond": "C-F", "radicals_formed": "Nc1ccncc1[C](F)F + [F] (fluorine atom)", "enthalpy_of_homolysis_kj_per_mol": 504.1}
{"bond": "C-H", "radicals_formed": "Nc1[c]cncc1C(F)(F)F + [H] (hydrogen atom)", "enthalpy_of_homolysis_kj_per_mol": 477.9}
{"bond": "C-C", "radicals_formed": "Nc1[c]cncc1 + F[C](F)F", "enthalpy_of_homolysis_kj_per_mol": 465.1}
{"bond": "C-N", "radicals_formed": "[NH2] (amino radical) + FC(F)(F)c1[c]ccnc1", "enthalpy_of_homolysis_kj_per_mol": 453.5}
{"bond": "C-H", "radicals_formed": "Nc1c[c]ncc1C(F)(F)F + [H] (hydrogen atom)", "enthalpy_of_homolysis_kj_per_mol": 451.2}
{"bond": "C-H", "radicals_formed": "Nc1ccn[c]c1C(F)(F)F + [H] (hydrogen atom)", "enthalpy_of_homolysis_kj_per_mol": 451.1}
{"bond": "N-H", "radicals_formed": "[NH]c1ccncc1C(F)(F)F + [H] (hydrogen atom)", "enthalpy_of_homolysis_kj_per_mol": 412.7}